## Proton affinities, calculated (gas phase, 298.15 K, machine-learned potential, ±0.6 kcal/mol)

### N#CC(N)(CC1CO1)c1ccc(F)cc1

| ion formed | atom | proton affinity (kcal/mol) |
| --- | --- | --- |
| N#CC([NH3+])(CC1CO1)c1ccc(F)cc1 | N | 214.1 |
| [NH+]#CC(N)(CC1CO1)c1ccc(F)cc1 | N | 195.6 |

### N#CC(N)(CCC(=O)O)c1ccc(Cl)cc1

| ion formed | atom | proton affinity (kcal/mol) |
| --- | --- | --- |
| N#CC([NH3+])(CCC(=O)O)c1ccc(Cl)cc1 | N | 217.5 |
| [NH+]#CC(N)(CCC(=O)O)c1ccc(Cl)cc1 | N | 193.7 |

### N#CC(N)(CCCO)c1ccc([N+](=O)[O-])cc1

| ion formed | atom | proton affinity (kcal/mol) |
| --- | --- | --- |
| N#CC([NH3+])(CCCO)c1ccc([N+](=O)[O-])cc1 | N | 214.7 |
| [NH+]#CC(N)(CCCO)c1ccc([N+](=O)[O-])cc1 | N | 193.3 |